Reaction energies (computed, gas phase, 298.15 K, ±0.03 eV):

| reaction | ΔH (eV) | ΔG (eV) |
| --- | --- | --- |
| C=CCC(O)CS + C=CC=C = OC(CS)CC1CC=CCC1 | -1.720 | -1.070 |
| CC(=O)CC(O)CBr + N = CC(=O)CC(O)CN + Br | 0.191 | 0.194 |